Hydrolysis of the C(=O)-N bond with O by substituent, computed (isolated molecules, 298.15 K, machine-learned potential, ±0.7 kcal/mol):

substituent,molecule,product,reaction enthalpy (kcal/mol)
fluoro,COc1cccc(C(=O)NCF)c1,COc1cccc(C(=O)O)c1 + NCF,0.2
chloro,COc1cccc(C(=O)NCCl)c1,COc1cccc(C(=O)O)c1 + NCCl,0.9
bromo,COc1cccc(C(=O)NCBr)c1,COc1cccc(C(=O)O)c1 + NCBr,1.0
nitro,COc1cccc(C(=O)NC[N+](=O)[O-])c1,COc1cccc(C(=O)O)c1 + NC[N+](=O)[O-],3.5
methoxy,COCNC(=O)c1cccc(OC)c1,COCN + COc1cccc(C(=O)O)c1,3.7
acetoxy,COc1cccc(C(=O)NCOC(C)=O)c1,CC(=O)OCN + COc1cccc(C(=O)O)c1,4.4
mercapto,COc1cccc(C(=O)NCS)c1,COc1cccc(C(=O)O)c1 + NCS,5.0
methylsulfonyl,COc1cccc(C(=O)NCS(C)(=O)=O)c1,COc1cccc(C(=O)O)c1 + CS(=O)(=O)CN,5.1
carboxy,COc1cccc(C(=O)NCC(=O)O)c1,COc1cccc(C(=O)O)c1 + NCC(=O)O,5.2
vinyl,C=CCNC(=O)c1cccc(OC)c1,C=CCN + COc1cccc(C(=O)O)c1,5.2
dimethylamino,COc1cccc(C(=O)NCN(C)C)c1,CN(C)CN + COc1cccc(C(=O)O)c1,5.6
hydroxy,COc1cccc(C(=O)NCO)c1,COc1cccc(C(=O)O)c1 + NCO,5.6
formyl,COc1cccc(C(=O)NCC=O)c1,COc1cccc(C(=O)O)c1 + NCC=O,5.9
methyl,CCNC(=O)c1cccc(OC)c1,CCN + COc1cccc(C(=O)O)c1,6.0
amino,COc1cccc(C(=O)NCN)c1,COc1cccc(C(=O)O)c1 + NCN,6.0
phenyl,COc1cccc(C(=O)NCc2ccccc2)c1,COc1cccc(C(=O)O)c1 + NCc1ccccc1,6.1
ethyl,CCCNC(=O)c1cccc(OC)c1,CCCN + COc1cccc(C(=O)O)c1,6.1
acetyl,COc1cccc(C(=O)NCC(C)=O)c1,CC(=O)CN + COc1cccc(C(=O)O)c1,6.5
isopropyl,COc1cccc(C(=O)NCC(C)C)c1,CC(C)CN + COc1cccc(C(=O)O)c1,6.6
aminomethyl,COc1cccc(C(=O)NCCN)c1,COc1cccc(C(=O)O)c1 + NCCN,6.8